Computed conformers (gas phase, atoms numbered as in the SMILES, hydrogens last, ±0.4 kJ/mol)

NC[C@H]1CC[C@@]2(O)NCN[C@H]12:

conformer: shape, ΔE (kJ/mol)
- 1: H12-N1-C2-C3 179°; N1-C2-C3-C4 -173°; C5-C6-O7-H21 -154°; hydrogen bond O7-H···N10 2.23 Å, 0.0
- 2: H12-N1-C2-C3 50°; N1-C2-C3-C4 -178°; C5-C6-O7-H21 101°, 7.1
- 3: H12-N1-C2-C3 -57°; N1-C2-C3-C4 63°; C5-C6-O7-H21 -154°; hydrogen bond O7-H···N10 2.24 Å, 8.5
- 4: H12-N1-C2-C3 -180°; N1-C2-C3-C4 66°; C5-C6-O7-H21 -154°; hydrogen bond O7-H···N10 2.24 Å, 9.2
- 5: H12-N1-C2-C3 71°; N1-C2-C3-C4 -64°; C5-C6-O7-H21 -154°; hydrogen bond O7-H···N10 2.24 Å, 9.5

NC[C@H]1CC[C@@]2(O)NCN[C@@H]12:

- 1: H12-N1-C2-C3 58°; N1-C2-C3-C4 -174°; C5-C6-O7-H21 87°, 0.0
- 2: H12-N1-C2-C3 -165°; N1-C2-C3-C4 -47°; C5-C6-O7-H21 88°; hydrogen bond N10-H···N1 2.15 Å, 0.2
- 3: H12-N1-C2-C3 70°; N1-C2-C3-C4 -176°; C5-C6-O7-H21 -52°, 4.7
- 4: H12-N1-C2-C3 70°; N1-C2-C3-C4 -175°; C5-C6-O7-H21 41°, 5.3
- 5: H12-N1-C2-C3 -69°; N1-C2-C3-C4 65°; C5-C6-O7-H21 88°, 5.7

CC(C)CNS(=O)(=O)CCO:

- 1: C1-C2-C4-N5 -61°; C2-C4-N5-S6 -84°; C4-N5-S6-O7 150°; N5-S6-C9-C10 167°; S6-C9-C10-O11 -76°; hydrogen bond O11-H···O8 2.07 Å, 0.0
- 2: C1-C2-C4-N5 63°; C2-C4-N5-S6 -155°; C4-N5-S6-O7 -180°; N5-S6-C9-C10 -68°; S6-C9-C10-O11 -71°; hydrogen bond O11-H···O7 2.02 Å, 1.4
- 3: C1-C2-C4-N5 177°; C2-C4-N5-S6 -167°; C4-N5-S6-O7 -154°; N5-S6-C9-C10 -168°; S6-C9-C10-O11 76°; hydrogen bond O11-H···O8 2.08 Å, 2.5
- 4: C1-C2-C4-N5 -177°; C2-C4-N5-S6 78°; C4-N5-S6-O7 11°; N5-S6-C9-C10 -169°; S6-C9-C10-O11 75°; hydrogen bond O11-H···O8 2.10 Å, 2.6
- 5: C1-C2-C4-N5 64°; C2-C4-N5-S6 -154°; C4-N5-S6-O7 178°; N5-S6-C9-C10 -169°; S6-C9-C10-O11 75°; hydrogen bond O11-H···O7 2.09 Å, 3.0

C=CCNS(=O)(=O)CSC:

- 1: C1-C2-C3-N4 -120°; C2-C3-N4-S5 -164°; C3-N4-S5-O6 -179°; N4-S5-C8-S9 -55°; S5-C8-S9-C10 -79°, 0.0
- 2: C1-C2-C3-N4 119°; C2-C3-N4-S5 132°; C3-N4-S5-O6 -27°; N4-S5-C8-S9 -58°; S5-C8-S9-C10 -80°, 4.8
- 3: C1-C2-C3-N4 -8°; C2-C3-N4-S5 170°; C3-N4-S5-O6 144°; N4-S5-C8-S9 61°; S5-C8-S9-C10 81°, 5.4
- 4: C1-C2-C3-N4 -118°; C2-C3-N4-S5 176°; C3-N4-S5-O6 -48°; N4-S5-C8-S9 55°; S5-C8-S9-C10 79°, 6.9
- 5: C1-C2-C3-N4 -4°; C2-C3-N4-S5 174°; C3-N4-S5-O6 145°; N4-S5-C8-S9 57°; S5-C8-S9-C10 -93°, 10.2

CC(=O)C[N@]1C[C@@H]1c1ccco1:

- 1: C1-C2-C4-N5 16°; C2-C4-N5-C6 156°; C6-C7-C8-C9 26°, 0.0
- 2: C1-C2-C4-N5 21°; C2-C4-N5-C6 151°; C6-C7-C8-C9 179°, 1.3
- 3: C1-C2-C4-N5 -24°; C2-C4-N5-C6 -95°; C6-C7-C8-C9 177°, 3.4
- 4: C1-C2-C4-N5 173°; C2-C4-N5-C6 151°; C6-C7-C8-C9 -167°, 4.2

O=C(O)NB(O)O:

- 1: O1-C2-O3-H8 0°; O1-C2-N4-B5 0°; C2-N4-B5-O6 0°; N4-B5-O6-H10 0°; N4-B5-O7-H11 180°; hydrogen bond O6-H···O1 1.91 Å, 0.0
- 2: O1-C2-O3-H8 180°; O1-C2-N4-B5 -180°; C2-N4-B5-O6 179°; N4-B5-O6-H10 180°; N4-B5-O7-H11 180°; hydrogen bond O3-H···O7 1.83 Å, 42.6
- 3: O1-C2-O3-H8 0°; O1-C2-N4-B5 1°; C2-N4-B5-O6 0°; N4-B5-O6-H10 180°; N4-B5-O7-H11 180°, 44.1
- 4: O1-C2-O3-H8 0°; O1-C2-N4-B5 179°; C2-N4-B5-O6 179°; N4-B5-O6-H10 180°; N4-B5-O7-H11 180°, 44.5